# Computed conformers (isolated molecules, atoms numbered as in the SMILES, hydrogens last, machine-learned potential, ±0.004 eV)

## O=S(=O)(NC1CCC1)c1ccccc1

{"conformer": "1", "shape": "O1-S2-N4-C5 -55°; S2-N4-C5-C6 -89°; O1-S2-C9-C10 16°", "relative_energy_ev": 0.000}
{"conformer": "2", "shape": "O1-S2-N4-C5 54°; S2-N4-C5-C6 -72°; O1-S2-C9-C10 160°", "relative_energy_ev": 0.040}
{"conformer": "3", "shape": "O1-S2-N4-C5 -162°; S2-N4-C5-C6 -174°; O1-S2-C9-C10 140°", "relative_energy_ev": 0.048}
{"conformer": "4", "shape": "O1-S2-N4-C5 -28°; S2-N4-C5-C6 -79°; O1-S2-C9-C10 5°", "relative_energy_ev": 0.065}
{"conformer": "5", "shape": "O1-S2-N4-C5 -159°; S2-N4-C5-C6 63°; O1-S2-C9-C10 -50°", "relative_energy_ev": 0.106}

## O=S(=O)(N[C@H]1CC[C@]23CNCC[C@H]2CN[C@H]3C1)c1ccccn1

{"conformer": "1", "shape": "O1-S2-N4-C5 -51°; S2-N4-C5-C6 96°; O1-S2-C18-C19 -24°; N4 on C5 equatorial; C9 on C8 axial; C13 on C8 equatorial; N15 on C16 equatorial; C7 on C8 axial; C16 on C8 equatorial; C14 on C13 axial", "relative_energy_ev": 0.000}
{"conformer": "2", "shape": "O1-S2-N4-C5 52°; S2-N4-C5-C6 77°; O1-S2-C18-C19 -105°; N4 on C5 equatorial; C9 on C8 axial; C13 on C8 equatorial; N15 on C16 equatorial; C7 on C8 axial; C16 on C8 equatorial; C14 on C13 axial; hydrogen bond N4-H···N23 2.27 Å", "relative_energy_ev": 0.177}
{"conformer": "3", "shape": "O1-S2-N4-C5 40°; S2-N4-C5-C6 86°; O1-S2-C18-C19 17°", "relative_energy_ev": 0.199}
{"conformer": "4", "shape": "O1-S2-N4-C5 51°; S2-N4-C5-C6 140°; O1-S2-C18-C19 24°", "relative_energy_ev": 0.200}
{"conformer": "5", "shape": "O1-S2-N4-C5 -50°; S2-N4-C5-C6 98°; O1-S2-C18-C19 -25°", "relative_energy_ev": 0.205}